# Calculated reaction energies (isolated molecules, 298.15 K, from a machine-learned potential, ±0.8 kcal/mol)

reaction	reaction enthalpy (kcal/mol)	ΔG (kcal/mol)
CCc1ccc2c(CC)c[nH]c2c1 + ClCl → CCc1ccc2c(CC)c(Cl)[nH]c2c1 + Cl	-28.7	-28.4
CCc1ccc2c(CC)c[nH]c2c1 + C → CC + CCc1ccc2c(C)c[nH]c2c1	2.4	1.5
CCc1ccc2c(CC)c[nH]c2c1 + ClCl → CCc1c[nH]c2cc(CCCl)ccc12 + Cl	-29.4	-28.8
CCc1ccc2c(CC)c[nH]c2c1 + O[N+](=O)[O-] → CCc1cc([N+](=O)[O-])c2c(CC)c[nH]c2c1 + O	-29.2	-27.2
CCc1ccc2c(CC)c[nH]c2c1 + O[N+](=O)[O-] → CCc1ccc2c(CC)c[nH]c2c1[N+](=O)[O-] + O	-31.7	-29.3
CCc1ccc2c(CC)c[nH]c2c1 + ClCl → CCc1cc(Cl)c2c(CC)c[nH]c2c1 + Cl	-29.7	-28.8
CCc1ccc2c(CC)c[nH]c2c1 + C → CC + CCc1c[nH]c2cc(C)ccc12	2.6	1.4
CCc1ccc2c(CC)c[nH]c2c1 + ClCl → CCc1ccc2c(CCCl)c[nH]c2c1 + Cl	-29.5	-28.9
CC1COOC1 + ClCl → CC1(Cl)COOC1 + Cl	-30.5	-29.7
CC1COOC1 + ClCl → CC1COOC1Cl + Cl	-32.2	-31.7